**Geometry (calculated, gas phase, Å, at the energy minimum)**

22
C7H12O3
H 2.1788 1.7835 0.8727
H -4.1963 -0.3970 -1.3074
H 2.5661 0.8154 2.3040
H 2.9170 -0.9241 -1.3035
C 2.2893 -0.2192 -0.7641
H 0.5367 -0.5486 1.9726
C 2.0861 0.7890 1.3288
C -2.1814 0.0051 -0.7707
C 0.8352 -0.6662 -0.7768
H 0.0836 1.1594 2.0392
H -0.0491 1.2553 -0.4114
H 0.7645 -1.6713 -0.3568
C 0.0112 0.2804 0.0756
H -3.9296 -0.1415 0.4358
C -3.5288 -0.5831 -0.4741
O -1.3294 -0.2188 0.2471
O -1.8854 0.6004 -1.7752
H -3.4285 -1.6529 -0.3041
C 0.6183 0.4086 1.4558
H 0.4554 -0.6838 -1.7980
O 2.8011 -0.1540 0.5543
H 2.3851 0.7636 -1.2438
SMILES: CC(=O)OC1CCOCC1